Reaction enthalpies from bond strengths (computed, gas phase, 298.15 K, bond dissociation enthalpies in kJ/mol, ±3 kJ/mol)

BrC1CCN(Cc2ccccc2)CC1 + O (water) → OCN1CCC(Br)CC1 + c1ccccc1 (benzene): ΔH 46 kJ/mol
  broken: C-C in BrC1CCN(Cc2ccccc2)CC1 400, O-H in O (water) 496
  formed: C-O in OCN1CCC(Br)CC1 379, C-H in c1ccccc1 (benzene) 471